# Bonds broken and formed, computed (isolated molecules, 298.15 K, bond dissociation enthalpies in kcal/mol, ±0.6 kcal/mol)

NCOC(=O)NCC(F)(F)F + ClCl → Cl + NC(Cl)OC(=O)NCC(F)(F)F
Broken: H-C in NCOC(=O)NCC(F)(F)F 97.5, Cl-Cl in ClCl 57.8
Formed: H-Cl in Cl 103.0, C-Cl in NC(Cl)OC(=O)NCC(F)(F)F 82.6
ΔH = 155.3 - 185.6 = -30.3 kcal/mol